Conformers (calculated, isolated molecules, atoms numbered as in the SMILES, hydrogens last, machine-learned potential, ±0.4 kJ/mol)

FC[P@@H]Cc1ccc(F)cc1

{"conformer": "1", "shape": "F1-C2-P3-C4 -47°; C2-P3-C4-C5 -69°; P3-C4-C5-C6 -79°", "delta_e_kj_per_mol": 0.0}
{"conformer": "2", "shape": "F1-C2-P3-C4 -49°; C2-P3-C4-C5 165°; P3-C4-C5-C6 84°", "delta_e_kj_per_mol": 4.5}
{"conformer": "3", "shape": "F1-C2-P3-C4 72°; C2-P3-C4-C5 48°; P3-C4-C5-C6 83°", "delta_e_kj_per_mol": 6.3}
{"conformer": "4", "shape": "F1-C2-P3-C4 79°; C2-P3-C4-C5 170°; P3-C4-C5-C6 -97°", "delta_e_kj_per_mol": 12.1}

COc1cccc(C(=O)OCC(N)=O)c1

{"conformer": "1", "shape": "C1-O2-C3-C4 179°; C6-C7-C8-O9 180°; C7-C8-O10-C11 -176°; C8-O10-C11-C12 -88°; O10-C11-C12-N13 60°; hydrogen bond N13-H···O9 2.06 Å", "delta_e_kj_per_mol": 0.0}
{"conformer": "2", "shape": "C1-O2-C3-C4 180°; C6-C7-C8-O9 176°; C7-C8-O10-C11 -179°; C8-O10-C11-C12 89°; O10-C11-C12-N13 8°", "delta_e_kj_per_mol": 0.5}
{"conformer": "3", "shape": "C1-O2-C3-C4 179°; C6-C7-C8-O9 1°; C7-C8-O10-C11 176°; C8-O10-C11-C12 88°; O10-C11-C12-N13 -60°; hydrogen bond N13-H···O9 2.06 Å", "delta_e_kj_per_mol": 0.5}
{"conformer": "4", "shape": "C1-O2-C3-C4 -1°; C6-C7-C8-O9 5°; C7-C8-O10-C11 -179°; C8-O10-C11-C12 -173°; O10-C11-C12-N13 7°", "delta_e_kj_per_mol": 2.7}
{"conformer": "5", "shape": "C1-O2-C3-C4 -180°; C6-C7-C8-O9 8°; C7-C8-O10-C11 -179°; C8-O10-C11-C12 -169°; O10-C11-C12-N13 8°", "delta_e_kj_per_mol": 3.1}

NC(=O)[C@@H](O)/C=C/CCl

{"conformer": "1", "shape": "H10-N1-C2-O3 -4°; N1-C2-C4-O5 -171°; C2-C4-O5-H13 -11°; C2-C4-C6-C7 109°; C6-C7-C8-Cl9 113°; hydrogen bond O5-H···O3 1.97 Å", "delta_e_kj_per_mol": 0.0}
{"conformer": "2", "shape": "H10-N1-C2-O3 -4°; N1-C2-C4-O5 -174°; C2-C4-O5-H13 -8°; C2-C4-C6-C7 112°; C6-C7-C8-Cl9 -119°; hydrogen bond O5-H···O3 1.96 Å", "delta_e_kj_per_mol": 5.4}
{"conformer": "3", "shape": "H10-N1-C2-O3 3°; N1-C2-C4-O5 170°; C2-C4-O5-H13 8°; C2-C4-C6-C7 -120°; C6-C7-C8-Cl9 115°; hydrogen bond O5-H···O3 1.97 Å", "delta_e_kj_per_mol": 8.6}
{"conformer": "4", "shape": "H10-N1-C2-O3 -172°; N1-C2-C4-O5 -13°; C2-C4-O5-H13 170°; C2-C4-C6-C7 120°; C6-C7-C8-Cl9 -117°", "delta_e_kj_per_mol": 9.4}
{"conformer": "5", "shape": "H10-N1-C2-O3 -7°; N1-C2-C4-O5 166°; C2-C4-O5-H13 14°; C2-C4-C6-C7 -7°; C6-C7-C8-Cl9 -119°; hydrogen bond O5-H···O3 1.99 Å", "delta_e_kj_per_mol": 10.9}

NC(=O)[C@@H](O)/C=C\CCl

{"conformer": "1", "shape": "H10-N1-C2-O3 -179°; N1-C2-C4-O5 179°; C2-C4-O5-H13 -1°; C2-C4-C6-C7 110°; C6-C7-C8-Cl9 -92°; hydrogen bond O5-H···O3 1.94 Å", "delta_e_kj_per_mol": 0.0}
{"conformer": "2", "shape": "H10-N1-C2-O3 -175°; N1-C2-C4-O5 -10°; C2-C4-O5-H13 176°; C2-C4-C6-C7 84°; C6-C7-C8-Cl9 122°", "delta_e_kj_per_mol": 10.8}
{"conformer": "3", "shape": "H10-N1-C2-O3 -160°; N1-C2-C4-O5 -163°; C2-C4-O5-H13 -24°; C2-C4-C6-C7 -58°; C6-C7-C8-Cl9 118°; hydrogen bond O5-H···O3 2.01 Å", "delta_e_kj_per_mol": 11.6}
{"conformer": "4", "shape": "H10-N1-C2-O3 -7°; N1-C2-C4-O5 -169°; C2-C4-O5-H13 -14°; C2-C4-C6-C7 107°; C6-C7-C8-Cl9 121°; hydrogen bond O5-H···O3 1.98 Å", "delta_e_kj_per_mol": 12.1}
{"conformer": "5", "shape": "H10-N1-C2-O3 -175°; N1-C2-C4-O5 5°; C2-C4-O5-H13 97°; C2-C4-C6-C7 -160°; C6-C7-C8-Cl9 97°", "delta_e_kj_per_mol": 12.4}

COC(=O)[C@@H]1C(=O)OC[C@@H]1Br

{"conformer": "1", "shape": "C1-O2-C3-O4 1°; O2-C3-C5-C6 -136°", "delta_e_kj_per_mol": 0.0}
{"conformer": "2", "shape": "C1-O2-C3-O4 -1°; O2-C3-C5-C6 48°", "delta_e_kj_per_mol": 1.4}
{"conformer": "3", "shape": "C1-O2-C3-O4 -1°; O2-C3-C5-C6 20°", "delta_e_kj_per_mol": 9.1}
{"conformer": "4", "shape": "C1-O2-C3-O4 3°; O2-C3-C5-C6 -169°", "delta_e_kj_per_mol": 11.0}

COC(=O)[C@@H]1C(=O)OC[C@H]1Br

{"conformer": "1", "shape": "C1-O2-C3-O4 -3°; O2-C3-C5-C6 -93°", "delta_e_kj_per_mol": 0.0}
{"conformer": "2", "shape": "C1-O2-C3-O4 -3°; O2-C3-C5-C6 -84°", "delta_e_kj_per_mol": 1.4}
{"conformer": "3", "shape": "C1-O2-C3-O4 2°; O2-C3-C5-C6 70°", "delta_e_kj_per_mol": 5.1}
{"conformer": "4", "shape": "C1-O2-C3-O4 2°; O2-C3-C5-C6 58°", "delta_e_kj_per_mol": 8.1}